**Bond strengths (calculated, gas phase, 298.15 K, some bonds left out, machine-learned potential, ±0.02 eV)**

**NNc1noc(O)n1**

{"bond": "N-N", "radicals_formed": "[NH2] (amino radical) + [NH]c1noc(O)n1", "bond_dissociation_enthalpy_ev": 2.646}
{"bond": "N-H", "radicals_formed": "N[N]c1noc(O)n1 + [H] (hydrogen atom)", "bond_dissociation_enthalpy_ev": 3.413}
{"bond": "O-H", "radicals_formed": "NNc1noc([O])n1 + [H] (hydrogen atom)", "bond_dissociation_enthalpy_ev": 3.527}
{"bond": "N-H", "radicals_formed": "[NH]Nc1noc(O)n1 + [H] (hydrogen atom)", "bond_dissociation_enthalpy_ev": 3.646}
{"bond": "C-N", "radicals_formed": "[NH]N + Oc1n[c]no1", "bond_dissociation_enthalpy_ev": 4.128}
{"bond": "C-O", "radicals_formed": "NNc1n[c]on1 + [OH] (hydroxyl radical)", "bond_dissociation_enthalpy_ev": 5.316}

**NNc1nonc1N**

{"bond": "N-N", "radicals_formed": "[NH2] (amino radical) + [NH]c1nonc1N", "bond_dissociation_enthalpy_ev": 2.339}
{"bond": "N-H", "radicals_formed": "N[N]c1nonc1N + [H] (hydrogen atom)", "bond_dissociation_enthalpy_ev": 3.197}
{"bond": "N-H", "radicals_formed": "[NH]Nc1nonc1N + [H] (hydrogen atom)", "bond_dissociation_enthalpy_ev": 3.530}
{"bond": "N-H", "radicals_formed": "[NH]c1nonc1NN + [H] (hydrogen atom)", "bond_dissociation_enthalpy_ev": 3.941}
{"bond": "C-N", "radicals_formed": "[NH]N + Nc1[c]non1", "bond_dissociation_enthalpy_ev": 3.996}
{"bond": "C-N", "radicals_formed": "NNc1[c]non1 + [NH2] (amino radical)", "bond_dissociation_enthalpy_ev": 4.868}

**NNc1onnc1O**

{"bond": "N-N", "radicals_formed": "[NH2] (amino radical) + [NH]c1onnc1O", "bond_dissociation_enthalpy_ev": 1.848}
{"bond": "N-H", "radicals_formed": "N[N]c1onnc1O + [H] (hydrogen atom)", "bond_dissociation_enthalpy_ev": 3.026}
{"bond": "N-H", "radicals_formed": "[NH]Nc1onnc1O + [H] (hydrogen atom)", "bond_dissociation_enthalpy_ev": 3.496}
{"bond": "C-O", "radicals_formed": "NNc1[c]nno1 + [OH] (hydroxyl radical)", "bond_dissociation_enthalpy_ev": 4.990}